Distorted molecules, computed forces (eV/Å, ±0.009) and positions (Å). Atoms in the order of the SMILES, hydrogens last

# CS(=O)(=O)C[C@H](O)OC(F)(F)F

Energy above the relaxed shape: 6.059 eV

atom  Fx (eV/Å)  Fy (eV/Å)  Fz (eV/Å)  x (Å)   y (Å)   z (Å)
C1    -7.207     8.722      -2.425     -0.791  2.099   -0.432
S2    4.234      -0.532     20.934     0.030   1.638   0.709
O3    2.913      0.464      -3.114     1.437   1.615   0.755
O4    0.057      -2.851     -5.362     -0.379  2.506   2.029
C5    -2.819     0.086      1.807      -0.252  -0.048  1.315
C6    4.075      1.582      -4.687     0.383   -1.133  0.612
O7    -4.150     -3.872     0.721      1.890   -1.089  0.654
O8    0.354      2.523      1.001      -0.054  -0.997  -0.832
C9    1.558      3.719      2.492      -0.207  -2.021  -1.729
F10   -1.921     -3.714     -0.373     -1.059  -2.755  -1.135
F11   0.073      -1.631     -1.184     0.983   -2.539  -1.874
F12   0.337      -0.590     0.258      -0.684  -1.527  -2.864
H13   -0.252     -0.518     -0.043     -0.498  3.155   -0.598
H14   -0.806     0.068      0.476      -1.841  2.003   -0.314
H15   2.627      -5.640     -8.790     -0.521  1.552   -1.106
H16   0.249      -0.317     -0.622     -1.348  -0.163  1.390
H17   0.361      2.044      -1.417     -0.011  -0.332  2.412
H18   -1.209     -3.947     1.205      0.157   -2.000  1.035
H19   1.528      4.401      -0.879     1.954   -0.218  0.448

Bond to hydrogen, length, relaxed length, force on H away from its neighbour:
C1–H13 1.108 1.087 -0.554
C1–H14 1.061 1.086 0.844
C1–H15 0.909 1.084 10.691
C5–H16 1.105 1.088 -0.256
C5–H17 1.159 1.089 -1.768
C6–H18 0.991 1.088 4.244
O7–H19 0.897 0.970 4.583

# N=C(CCN)c1ccc(F)cc1

Energy above the relaxed shape: 0.332 eV

atom  Fx (eV/Å)  Fy (eV/Å)  Fz (eV/Å)  x (Å)   y (Å)   z (Å)
N1    0.319      0.129      -0.362     1.730   -0.882  -1.319
C2    -0.591     0.073      -0.836     0.552   -0.596  -0.914
C3    -1.713     -0.269     -0.158     -0.549  -0.239  -1.872
C4    1.086      -0.885     -1.838     -0.881  1.279   -1.883
N5    -0.747     0.474      -1.416     0.249   2.081   -2.321
C6    3.289      -0.385     -0.340     0.242   -0.564  0.524
C7    -3.676     0.417      1.149      -0.975  -0.419  1.038
C8    0.092      -0.360     -0.619     -1.223  -0.404  2.431
C9    0.048      0.143      0.576      -0.144  -0.585  3.248
F10   -0.022     -0.017     -0.039     -0.325  -0.611  4.580
C11   -0.327     0.103      0.189      1.156   -0.719  2.768
C12   1.409      -0.180     -0.711     1.336   -0.696  1.413
H13   -0.117     -0.140     0.685      1.781   -0.815  -2.350
H14   -0.175     0.259      0.453      -0.255  -0.566  -2.888
H15   1.195      0.275      -0.178     -1.526  -0.766  -1.630
H16   -0.540     0.387      1.785      -1.157  1.626   -0.943
H17   0.361      -0.077     0.126      -1.735  1.459   -2.553
H18   -0.153     0.148      0.263      0.521   1.820   -3.268
H19   0.661      -0.250     0.848      1.064   1.970   -1.772
H20   0.532      -0.032     0.116      -1.870  -0.322  0.412
H21   0.156      0.131      -0.079     -2.226  -0.352  2.836
H22   0.166      -0.052     0.014      1.962   -0.816  3.474
H23   -1.255     0.106      0.373      2.370   -0.795  0.990

Bond to hydrogen, length, relaxed length, force on H away from its neighbour:
N1–H13 1.034 1.018 -0.698
C3–H14 1.107 1.090 -0.539
C3–H15 1.136 1.092 -1.193
C4–H16 1.039 1.090 1.887
C4–H17 1.100 1.089 -0.370
N5–H18 1.019 1.011 -0.323
N5–H19 0.989 1.011 1.044
C7–H20 1.096 1.080 -0.503
C8–H21 1.083 1.080 -0.168
C11–H22 1.076 1.080 0.138
C12–H23 1.122 1.080 -1.307

# CO/C(CCC(C)=O)=N/CN(C)C

Energy above the relaxed shape: 7.478 eV

atom  Fx (eV/Å)  Fy (eV/Å)  Fz (eV/Å)  x (Å)   y (Å)   z (Å)
C1    -3.864     1.292      0.023      -2.694  -2.525  1.091
O2    -1.356     4.567      0.284      -2.479  -1.203  1.419
C3    -0.751     -5.739     -2.612     -1.273  -0.569  1.361
C4    5.988      0.539      1.790      -1.359  0.853   1.365
C5    -2.053     2.772      -1.111     -1.189  1.596   0.110
C6    -2.802     -1.126     4.397      0.180   2.227   -0.250
C7    -0.006     -4.016     -3.737     0.305   2.598   -1.604
O8    1.068      0.225      -0.869     0.893   2.499   0.695
N9    -1.154     0.675      -0.156     -0.348  -1.428  1.075
C10   4.120      -0.245     0.105      0.897   -0.920  0.773
N11   -1.380     -0.285     3.577      1.228   -0.460  -0.641
C12   -1.637     -20.734    -18.387    2.598   0.152   -0.495
C13   11.516     3.893      -1.164     1.032   -1.593  -1.537
H14   2.286      -0.098     -1.560     -3.840  -2.643  1.396
H15   2.450      -3.581     2.870      -2.209  -2.935  1.843
H16   -0.180     -0.212     -0.605     -2.332  -2.804  0.125
H17   -1.929     0.104      -0.544     -0.367  1.113   1.960
H18   -2.846     1.184      1.902      -2.154  1.112   1.914
H19   2.434      -2.201     -0.847     -2.046  2.511   0.197
H20   -0.939     -0.512     -1.092     -1.384  0.970   -0.718
H21   -2.130     1.210      -0.385     -0.458  3.187   -1.967
H22   3.636      2.031      -0.712     1.138   3.132   -1.704
H23   -0.048     2.017      2.358      0.344   1.672   -2.407
H24   -1.331     0.118      -1.312     1.750   -1.608  1.191
H25   -0.094     1.792      0.737      1.162   -0.101  1.378
H26   0.645      0.514      2.584      2.679   0.354   -1.689
H27   0.051      0.548      1.034      3.336   -0.664  -0.437
H28   0.437      18.678     12.610     2.606   0.831   -0.057
H29   -8.533     -3.722     1.016      0.251   -2.053  -1.382
H30   -0.665     -1.270     0.972      1.282   -1.171  -2.564
H31   -0.933     1.583      -1.166     1.815   -2.450  -1.201

Bond to hydrogen, length, relaxed length, force on H away from its neighbour:
C1–H14 1.192 1.084 -2.588
C1–H15 0.984 1.088 4.892
C1–H16 1.069 1.088 0.541
C4–H17 1.186 1.088 -1.864
C4–H18 1.000 1.086 3.613
C5–H19 1.257 1.095 -3.321
C5–H20 1.056 1.089 1.333
C7–H21 1.030 1.091 2.406
C7–H22 0.995 1.085 4.208
C7–H23 1.226 1.089 -3.069
C10–H24 1.173 1.100 -1.505
C10–H25 1.052 1.094 1.795
C12–H26 1.214 1.089 -2.414
C12–H27 1.102 1.100 -0.317
C12–H28 0.808 1.089 22.534
C13–H29 0.920 1.086 9.280
C13–H30 1.138 1.090 -1.494
C13–H31 1.208 1.101 -2.051

# CN(C)[C@@H]1C=C[C@H](C)C=C1

Energy above the relaxed shape: 0.472 eV

atom  Fx (eV/Å)  Fy (eV/Å)  Fz (eV/Å)  x (Å)   y (Å)   z (Å)
C1    -0.809     -0.328     2.354      -2.008  -0.068  -0.428
N2    0.236      0.665      -0.558     -1.604  0.901   0.608
C3    -0.545     -0.298     -1.598     -2.080  2.237   0.256
C4    -2.167     -2.513     1.427      -0.121  0.924   0.843
C5    2.634      -0.810     -2.561     0.674   1.100   -0.342
C6    -1.493     1.101      -0.087     1.638   0.210   -0.758
C7    1.029      0.975      -0.982     1.911   -1.088  -0.061
C8    -1.408     -0.205     0.627      1.736   -2.283  -1.008
C9    -0.726     -1.996     1.854      1.136   -1.193  1.167
C10   0.946      2.066      -1.479     0.165   -0.400  1.605
H11   0.395      0.066      -0.252     -3.109  -0.121  -0.391
H12   0.467      0.446      -1.329     -1.671  0.142   -1.404
H13   0.031      0.001      -0.200     -1.640  -1.045  -0.112
H14   -0.110     0.094      0.483      -1.731  2.984   0.949
H15   -0.231     -0.266     0.654      -1.720  2.571   -0.762
H16   0.817      0.132      0.329      -3.194  2.220   0.176
H17   0.172      0.938      0.833      0.025   1.731   1.512
H18   0.020      -0.305     0.451      0.518   1.985   -0.975
H19   -0.304     0.016      0.453      2.200   0.399   -1.685
H20   0.005      -0.235     0.118      2.977   -1.042  0.199
H21   0.505      0.047      -0.473     2.316   -2.163  -1.899
H22   0.833      -0.050     0.321      0.663   -2.350  -1.323
H23   -0.110     0.233      -0.274     2.019   -3.212  -0.492
H24   0.009      0.444      -0.354     1.320   -2.108  1.764
H25   -0.197     -0.220     0.243      -0.371  -0.538  2.521

Bond to hydrogen, length, relaxed length, force on H away from its neighbour:
C1–H11 1.103 1.089 -0.406
C1–H12 1.054 1.099 1.469
C1–H13 1.091 1.088 -0.048
C3–H14 1.077 1.089 0.340
C3–H15 1.130 1.101 -0.741
C3–H16 1.117 1.089 -0.840
C4–H17 1.058 1.096 1.266
C5–H18 1.099 1.083 -0.508
C6–H19 1.100 1.086 -0.534
C7–H20 1.098 1.097 0.023
C8–H21 1.070 1.089 0.673
C8–H22 1.120 1.089 -0.885
C8–H23 1.100 1.091 -0.354
C9–H24 1.108 1.084 -0.556
C10–H25 1.070 1.082 0.335

# O=C/N=C/C=C/CC(=O)O

Energy above the relaxed shape: 1.065 eV

atom  Fx (eV/Å)  Fy (eV/Å)  Fz (eV/Å)  x (Å)   y (Å)   z (Å)
O1    0.666      -0.389     0.344      4.436   -1.128  -0.222
C2    -0.806     0.345      -1.981     3.989   -0.942  0.888
N3    -2.245     -0.296     0.591      2.861   -0.113  1.026
C4    5.435      -2.689     -1.009     1.786   -0.364  0.300
C5    -0.416     4.806      3.886      0.620   0.352   0.346
C6    -3.697     -0.174     -2.181     -0.381  0.160   -0.443
C7    1.926      2.188      2.719      -1.726  0.913   -0.523
C8    -0.494     1.306      -0.256     -2.923  0.051   -0.471
O9    0.007      -2.415     -0.379     -2.936  -1.099  -0.715
O10   3.913      3.452      0.585      -4.040  0.740   -0.168
H11   -0.188     0.248      0.201      4.438   -1.375  1.786
H12   -0.457     0.946      1.499      1.909   -1.160  -0.540
H13   0.121      -1.820     -1.333     0.581   1.241   1.110
H14   0.030      -0.789     -0.667     -0.306  -0.631  -1.144
H15   0.118      -1.121     -1.697     -1.791  1.613   0.419
H16   -0.132     -0.518     0.147      -1.747  1.619   -1.371
H17   -3.785     -3.081     -0.469     -4.752  0.216   -0.261

Bond to hydrogen, length, relaxed length, force on H away from its neighbour:
C2–H11 1.093 1.096 -0.010
C4–H12 1.164 1.092 -1.777
C5–H13 1.173 1.084 -2.252
C6–H14 1.060 1.082 1.032
C7–H15 1.175 1.088 -2.034
C7–H16 1.104 1.095 -0.442
O10–H17 0.889 0.966 4.897

# CC(=O)[C@H]1C=CCC[C@@H]1OC(F)(F)F

Energy above the relaxed shape: 0.502 eV

atom  Fx (eV/Å)  Fy (eV/Å)  Fz (eV/Å)  x (Å)   y (Å)   z (Å)
C1    0.552      -0.304     0.525      -1.935  1.784   1.784
C2    -0.534     -0.989     2.179      -1.277  1.460   0.459
O3    -0.113     0.489      -1.315     -1.728  1.849   -0.574
C4    1.700      -0.039     -1.781     -0.115  0.502   0.598
C5    -0.488     1.743      1.874      -0.386  -0.765  1.325
C6    -0.347     -2.582     -1.300     -0.458  -1.943  0.789
C7    0.711      0.287      -1.908     -0.261  -2.225  -0.659
C8    0.037      -0.399     4.599      -0.301  -0.918  -1.552
C9    -0.154     0.923      -0.891     0.470   0.181   -0.806
O10   -0.585     -0.836     0.685      1.852   -0.237  -0.704
C11   -1.180     1.151      0.258      2.783   0.637   -1.028
F12   0.071      0.250      -0.687     2.719   0.987   -2.305
F13   -0.029     -0.305     -0.132     2.685   1.800   -0.324
F14   1.609      -0.612     0.253      3.934   0.123   -0.786
H15   0.031      -0.116     -0.269     -1.217  2.002   2.583
H16   0.125      -0.154     -0.212     -2.538  0.946   2.140
H17   -0.692     0.936      -0.242     -2.581  2.612   1.684
H18   -0.225     -0.118     0.078      0.679   1.064   1.114
H19   0.036      0.180      0.033      -0.546  -0.705  2.395
H20   0.123      0.393      0.100      -0.668  -2.830  1.389
H21   0.140      0.428      0.512      -0.969  -2.964  -1.083
H22   -0.418     0.145      0.318      0.735   -2.685  -0.827
H23   0.931      -0.384     -2.538     0.084   -1.082  -2.480
H24   -1.074     0.396      -0.473     -1.307  -0.590  -1.559
H25   -0.226     -0.481     0.332      0.473   1.110   -1.411

Bond to hydrogen, length, relaxed length, force on H away from its neighbour:
C1–H15 1.096 1.088 -0.199
C1–H16 1.092 1.091 -0.020
C1–H17 1.055 1.086 1.181
C4–H18 1.101 1.095 -0.186
C5–H19 1.084 1.083 0.037
C6–H20 1.091 1.083 -0.288
C7–H21 1.108 1.090 -0.571
C7–H22 1.110 1.092 -0.483
C8–H23 1.018 1.090 2.728
C8–H24 1.058 1.091 1.147
C9–H25 1.109 1.087 -0.585